## Computed bonds broken and formed (isolated molecules, 298.15 K, bond dissociation enthalpies in kJ/mol, from a machine-learned potential, ±2 kJ/mol)

CC(=O)CC(C)(C)C#N + hydrogen sulfide, S → CC(C)(C#N)CS + acetaldehyde, CC=O; broken C-C in CC(=O)CC(C)(C)C#N 350, S-H in hydrogen sulfide, S 380; formed C-S in CC(C)(C#N)CS 320, C-H in acetaldehyde, CC=O 373; ΔH 730 - 693 = 37 kJ/mol

CC(=O)OCC1CC1 + chloromethane, CCl → CC(=O)OC(C)C1CC1 + hydrogen chloride, Cl; broken C-H in CC(=O)OCC1CC1 403, C-Cl in chloromethane, CCl 350; formed C-C in CC(=O)OC(C)C1CC1 370, H-Cl in hydrogen chloride, Cl 431; ΔH 753 - 801 = -48 kJ/mol